Tautomers, computed (isolated molecules, 298.15 K, machine-learned potential, ±0.02 eV)

tautomer A: tautomer B; ΔH (A to B) (eV); ΔG (A to B) (eV)
Cc1ccc(C(N)C(=O)O)cc1: Cc1ccc(C(=N)C(O)O)cc1; 0.722; 0.714
Cc1ccc(C(N)C(=O)O)cc1: Cc1ccc(C(N)=C(O)O)cc1; 0.739; 0.748
Cc1ccc(C(N)C(=O)O)cc1: C=c1ccc(=C(N)C(O)O)cc1; 1.652; 1.668